Distorted molecules, calculated positions (Å), relaxed positions (Å), forces (eV/Å, ±0.009) and work on the way back, half of force times distance (eV). Atoms in the order of the SMILES, hydrogens last

OOC/C=C\C1CCC1

21
positions, relaxed positions, forces, work
O 0.792 -2.530 -1.059 0.726 -2.565 -1.076 -4.706 -2.545 -1.124 0.209
O 0.469 -3.285 0.152 0.469 -3.285 0.152 0.382 0.353 -0.340 0.000
C -0.261 -2.397 0.999 -0.261 -2.397 0.999 0.023 0.056 -0.047 0.000
C 0.599 -1.281 1.503 0.599 -1.281 1.503 -0.022 -0.001 0.021 0.000
C 0.598 -0.027 1.036 0.598 -0.027 1.036 -0.026 0.013 -0.004 0.000
C -0.252 0.539 -0.044 -0.252 0.539 -0.044 0.031 -0.031 0.021 0.000
C -0.958 1.896 0.205 -0.958 1.896 0.205 -0.026 0.015 -0.004 0.000
C -0.661 2.271 -1.262 -0.661 2.271 -1.262 0.011 -0.017 -0.006 0.000
C 0.462 1.212 -1.247 0.462 1.212 -1.247 0.004 0.010 0.011 0.000
H 1.555 -2.121 -0.860 1.555 -2.121 -0.860 4.328 2.149 1.491 0.000
H -1.142 -2.044 0.468 -1.142 -2.044 0.468 -0.008 0.017 0.000 0.000
H -0.575 -3.045 1.817 -0.575 -3.045 1.817 -0.001 -0.022 -0.012 0.000
H 1.304 -1.544 2.282 1.304 -1.544 2.282 0.009 -0.004 0.007 0.000
H 1.299 0.676 1.479 1.299 0.676 1.479 0.004 -0.003 -0.003 0.000
H -0.966 -0.190 -0.419 -0.966 -0.190 -0.419 -0.004 0.010 -0.004 0.000
H -1.993 1.873 0.540 -1.993 1.873 0.540 0.014 0.000 -0.004 0.000
H -0.373 2.509 0.891 -0.373 2.509 0.891 0.001 -0.005 0.005 0.000
H -0.388 3.300 -1.482 -0.388 3.300 -1.482 -0.003 0.007 0.001 0.000
H -1.475 1.968 -1.919 -1.475 1.968 -1.919 -0.004 0.004 -0.001 0.000
H 1.410 1.651 -0.931 1.410 1.651 -0.931 -0.008 -0.005 -0.004 0.000
H 0.623 0.605 -2.135 0.623 0.605 -2.135 0.000 0.000 -0.005 0.000

Sum of the work: 0.209 eV. Energy above the relaxed shape: 0.194 eV

CNC(=O)NCc1ccccc1

24
positions, relaxed positions, forces, work
C 1.454 3.785 0.369 1.487 3.765 0.366 2.017 -1.254 0.471 0.045
N 0.373 2.850 0.511 0.365 2.855 0.494 -0.852 0.197 -0.030 0.004
C 0.620 1.574 0.978 0.608 1.589 0.967 -0.631 1.381 -0.347 0.016
O 1.752 1.184 1.106 1.734 1.145 1.108 0.736 -0.884 0.247 0.011
N -0.528 0.876 1.281 -0.533 0.875 1.272 -0.418 -0.374 -0.492 0.003
C -0.412 -0.571 1.497 -0.418 -0.557 1.516 -0.643 0.625 0.639 0.012
C -0.490 -1.418 0.275 -0.470 -1.380 0.254 1.920 0.622 -1.223 0.044
C 0.646 -1.477 -0.591 0.642 -1.458 -0.588 0.725 0.586 0.882 0.005
C 0.627 -2.168 -1.778 0.574 -2.183 -1.770 -3.679 -0.803 1.044 0.108
C -0.609 -2.827 -2.126 -0.602 -2.838 -2.128 1.504 -0.205 -1.145 0.008
C -1.706 -2.778 -1.303 -1.711 -2.767 -1.295 -0.035 0.062 -0.390 -0.001
C -1.628 -2.041 -0.135 -1.641 -2.041 -0.109 -1.518 -0.114 1.145 0.025
H 1.932 4.033 1.347 1.914 4.038 1.332 -0.488 0.136 -0.635 0.009
H 1.140 4.648 -0.172 1.150 4.661 -0.147 -0.294 0.581 -0.151 0.000
H 2.267 3.283 -0.210 2.263 3.289 -0.224 -0.663 0.458 0.336 0.000
H -0.507 3.272 0.761 -0.516 3.262 0.752 0.015 -0.253 -0.006 0.001
H -1.365 1.175 0.780 -1.358 1.154 0.767 0.547 -0.150 0.251 0.002
H 0.516 -0.667 2.029 0.526 -0.706 2.034 0.480 -0.390 0.079 0.010
H -1.211 -0.835 2.186 -1.226 -0.851 2.183 -0.081 -0.153 0.050 0.002
H 1.572 -0.950 -0.290 1.551 -0.943 -0.307 -0.691 -0.336 -0.084 0.007
H 1.436 -2.266 -2.407 1.441 -2.240 -2.415 1.670 0.016 -1.145 0.009
H -0.649 -3.384 -3.086 -0.651 -3.401 -3.049 -0.020 0.396 0.805 0.012
H -2.641 -3.259 -1.558 -2.626 -3.276 -1.563 0.112 -0.051 -0.115 0.002
H -2.518 -1.964 0.500 -2.504 -1.992 0.544 0.283 -0.095 -0.186 -0.001

Sum of the work: 0.334 eV. Energy above the relaxed shape: 0.335 eV

C/N=C(/CCF)C1CCC1

24
positions, relaxed positions, forces, work
C -0.173 -2.301 1.146 -0.173 -2.301 1.146 -0.035 0.015 0.020 0.000
N 0.049 -0.928 1.567 0.049 -0.928 1.567 -0.013 -0.046 -0.035 0.000
C 0.250 -0.036 0.677 0.250 -0.036 0.677 0.011 0.068 -0.074 0.000
C 0.474 1.376 1.144 0.474 1.376 1.144 -0.106 -0.698 -0.307 0.000
C 0.546 1.492 2.646 0.546 1.492 2.646 -1.184 -6.989 -1.609 0.000
F 0.745 2.668 2.936 0.773 2.828 2.975 1.528 8.964 2.232 0.782
C 0.273 -0.295 -0.807 0.273 -0.295 -0.807 -0.005 -0.043 0.008 0.000
C 0.351 0.869 -1.823 0.351 0.869 -1.823 0.015 0.025 0.008 0.000
C -0.584 0.061 -2.746 -0.584 0.061 -2.746 -0.001 -0.011 -0.006 0.000
C -1.034 -0.748 -1.512 -1.034 -0.748 -1.512 0.006 0.009 -0.018 0.000
H 0.070 -2.963 1.974 0.070 -2.963 1.974 0.004 0.004 -0.008 0.000
H -1.227 -2.447 0.903 -1.227 -2.447 0.903 0.015 0.001 0.004 0.000
H 0.418 -2.596 0.277 0.418 -2.596 0.277 0.018 -0.011 -0.032 0.000
H 1.396 1.764 0.701 1.396 1.764 0.701 0.009 0.005 0.022 0.000
H -0.329 2.018 0.774 -0.329 2.018 0.774 -0.027 0.027 0.017 0.000
H -0.382 1.183 3.117 -0.382 1.183 3.117 -0.215 -0.635 -0.096 0.000
H 1.362 0.901 3.055 1.362 0.901 3.055 -0.002 -0.658 -0.110 0.000
H 1.062 -1.018 -1.030 1.062 -1.018 -1.030 0.003 -0.007 -0.015 0.000
H 1.332 1.150 -2.199 1.332 1.150 -2.199 -0.013 -0.002 0.005 0.000
H -0.154 1.758 -1.446 -0.154 1.758 -1.446 0.006 -0.014 -0.004 0.000
H -0.017 -0.562 -3.437 -0.017 -0.562 -3.437 -0.005 0.000 0.003 0.000
H -1.344 0.607 -3.300 -1.344 0.607 -3.300 -0.001 0.002 -0.007 0.000
H -1.205 -1.815 -1.627 -1.205 -1.815 -1.627 -0.005 -0.001 0.000 0.000
H -1.902 -0.294 -1.034 -1.902 -0.294 -1.034 -0.003 -0.006 0.001 0.000

Sum of the work: 0.782 eV. Energy above the relaxed shape: 0.658 eV

ClC/C=C/C=C\C=C/c1ccccc1

27
positions, relaxed positions, forces, work
Cl 0.400 -5.708 -3.582 0.372 -5.607 -3.380 -0.598 0.754 0.654 0.113
C -0.503 -4.103 -3.543 -0.524 -4.070 -3.658 2.134 1.840 -3.140 0.189
C 0.420 -2.836 -3.113 0.264 -2.908 -3.179 -10.289 -6.023 4.404 0.874
C -0.141 -2.197 -2.100 -0.138 -2.116 -2.173 -1.636 -0.044 -0.119 0.000
C 0.468 -1.026 -1.783 0.629 -0.976 -1.716 4.528 7.385 4.822 0.711
C 0.222 -0.080 -0.652 0.271 -0.118 -0.735 0.335 -2.061 -2.787 0.163
C -1.037 -0.105 0.186 -0.985 -0.147 -0.014 5.577 -8.420 -15.179 1.840
C -1.359 0.472 1.149 -1.311 0.617 1.049 9.714 7.328 6.634 0.433
C -0.588 1.397 1.819 -0.450 1.561 1.772 6.108 7.377 3.879 0.935
C 0.864 1.372 2.010 0.899 1.303 2.039 0.948 -1.402 0.008 0.065
C 1.836 2.337 2.626 1.673 2.222 2.738 -4.725 0.782 1.847 0.444
C 1.186 3.479 3.248 1.113 3.413 3.186 -18.141 -18.245 -17.657 1.812
C -0.316 3.724 2.977 -0.234 3.672 2.948 4.221 0.384 1.086 0.147
C -1.050 2.826 2.312 -1.007 2.751 2.256 -2.167 -4.447 -1.850 0.172
H -0.548 -3.929 -4.711 -0.705 -4.031 -4.728 -0.793 -0.387 2.306 0.062
H -1.477 -4.091 -3.041 -1.469 -4.159 -3.131 0.512 -0.558 -0.201 0.030
H 1.121 -2.837 -3.710 1.207 -2.716 -3.678 7.517 1.326 -4.997 0.324
H -1.163 -2.415 -1.623 -1.074 -2.345 -1.677 1.865 -0.179 -0.883 0.101
H 1.632 -0.720 -2.219 1.578 -0.814 -2.214 -3.643 -1.273 0.747 0.160
H 1.012 0.711 -0.598 0.959 0.680 -0.490 -1.083 -0.693 0.360 0.059
H -1.764 -0.696 -0.377 -1.758 -0.803 -0.393 -0.084 -0.115 0.484 0.002
H -2.171 0.428 1.384 -2.331 0.553 1.410 -16.205 -0.955 5.064 1.303
H 1.436 0.437 1.786 1.333 0.364 1.723 -1.006 0.504 -0.156 0.038
H 2.830 2.034 3.047 2.712 2.003 2.939 -0.956 0.191 -1.168 0.117
H 1.659 3.926 3.667 1.715 4.127 3.730 16.525 17.151 15.629 2.679
H -0.786 4.657 3.302 -0.680 4.590 3.303 0.345 -0.390 -0.017 0.031
H -2.141 2.995 2.138 -2.055 2.954 2.074 0.996 0.171 0.229 0.032

Sum of the work: 12.833 eV. Energy above the relaxed shape: 11.436 eV